Enthalpies of isomers of C10H11N3O5 (calculated, isolated molecules, 298.15 K, ±3 kJ/mol)

isomer: ΔH relative to the lowest isomer listed (kJ/mol)
CO/C(Cc1ccc([N+](=O)[O-])cc1)=N/C[N+](=O)[O-]: 449
CC(C)(CC=O)c1nc(C(=O)O)cnc1[N+](=O)[O-]: 160
N[C@H](C(=O)NCC(=O)O)c1ccc([N+](=O)[O-])cc1: 44
COC(=O)[C@H]1CO[C@@H](C(=O)Oc2cncnn2)C1: 25
O=C(O)c1cnccc1C(=O)NCCO/C=N\O: 0